## Calculated electron affinities of radicals (isolated molecules, 298.15 K, machine-learned potential, ±2 kJ/mol)

{"radical": "CC(C)(C)COC(=O)[C](N)C(C)(C)C", "anion": "CC(C)(C)COC(=O)[C-](N)C(C)(C)C", "electron_affinity_kj_per_mol": 103.6}
{"radical": "CC(C)(C)COC(=O)C([NH])C(C)(C)C", "anion": "CC(C)(C)COC(=O)C([NH-])C(C)(C)C", "electron_affinity_kj_per_mol": 131.4}
{"radical": "[NH]CC1CC([N+](=O)[O-])CCC1=O", "anion": "[NH-]CC1CC([N+](=O)[O-])CCC1=O", "electron_affinity_kj_per_mol": 167.5}
{"radical": "CC[C](Cl)S(C)=O", "anion": "CC[C-](Cl)S(C)=O", "electron_affinity_kj_per_mol": 178.6}
{"radical": "[CH2]S(=O)C(Cl)CC", "anion": "[CH2-]S(=O)C(Cl)CC", "electron_affinity_kj_per_mol": 192.4}
{"radical": "NC[C]1CC([N+](=O)[O-])CCC1=O", "anion": "NC[C-]1CC([N+](=O)[O-])CCC1=O", "electron_affinity_kj_per_mol": 213.7}
{"radical": "NCC1CC([N+](=O)[O-])C[CH]C1=O", "anion": "NCC1CC([N+](=O)[O-])C[CH-]C1=O", "electron_affinity_kj_per_mol": 240.5}